# Computed effects of one substituent (gas phase, 298.15 K, from a machine-learned potential, ±0.02 eV)

## Bond dissociation enthalpy

substituent: molecule | product | bond dissociation enthalpy (eV)
isopropyl: CCc1cccc(NC(=O)CC(C)C)c1 | CCc1[c]c(NC(=O)CC(C)C)ccc1 + [H] | 4.900
acetoxy: CCc1cccc(NC(=O)COC(C)=O)c1 | CCc1[c]c(NC(=O)COC(C)=O)ccc1 + [H] | 4.909
ethynyl: C#CCC(=O)Nc1cccc(CC)c1 | C#CCC(=O)Nc1[c]c(CC)ccc1 + [H] | 4.911
trifluoromethyl: CCc1cccc(NC(=O)CC(F)(F)F)c1 | CCc1[c]c(NC(=O)CC(F)(F)F)ccc1 + [H] | 4.912
chloro: CCc1cccc(NC(=O)CCl)c1 | CCc1[c]c(NC(=O)CCl)ccc1 + [H] | 4.915

aminomethyl: CS(=O)c1ccc(CN)cc1 | CS(=O)c1[c]cc(CN)cc1 + [H] | 4.872
benzyl: CS(=O)c1ccc(Cc2ccccc2)cc1 | CS(=O)c1[c]cc(Cc2ccccc2)cc1 + [H] | 4.880
cyclopropyl: CS(=O)c1ccc(C2CC2)cc1 | CS(=O)c1[c]cc(C2CC2)cc1 + [H] | 4.880
H: methylsulfinylbenzene (CS(=O)c1ccccc1) | CS(=O)c1[c]cccc1 + [H] | 4.886
cyano: CS(=O)c1ccc(C#N)cc1 | CS(=O)c1[c]cc(C#N)cc1 + [H] | 4.912

## Proton affinity

substituent: molecule | product | proton affinity (eV)
trifluoromethyl: CN(C)c1cnc(C(F)(F)F)cn1 | CN(C)c1cnc(C(F)(F)F)c[nH+]1 | 9.347
formyl: CN(C)c1cnc(C=O)cn1 | CN(C)c1cnc(C=O)c[nH+]1 | 9.428
methoxy: COc1cnc(N(C)C)cn1 | COc1c[nH+]c(N(C)C)cn1 | 9.717
aminomethyl: CN(C)c1cnc(CN)cn1 | CN(C)c1cnc(CN)c[nH+]1 | 9.729
amino: CN(C)c1cnc(N)cn1 | CN(C)c1cnc(N)c[nH+]1 | 9.831